Bond lengths and angles (calculated, gas phase, atoms numbered as in the SMILES, hydrogens last):

**CN[C@H]1C[C@H](O)C[C@@H](F)C[C@H](C(C)C)C1**

{"bond": "C1-N2", "length_angstrom": 1.454}
{"bond": "N2-C3", "length_angstrom": 1.468}
{"bond": "C3-C4", "length_angstrom": 1.532}
{"bond": "C4-C5", "length_angstrom": 1.535}
{"bond": "C5-O6", "length_angstrom": 1.428}
{"bond": "C5-C7", "length_angstrom": 1.523}
{"bond": "C7-C8", "length_angstrom": 1.519}
{"bond": "C8-F9", "length_angstrom": 1.407}
{"bond": "C8-C10", "length_angstrom": 1.518}
{"bond": "C10-C11", "length_angstrom": 1.538}
{"bond": "C11-C12", "length_angstrom": 1.541}
{"bond": "C12-C13", "length_angstrom": 1.526}
{"bond": "C12-C14", "length_angstrom": 1.525}
{"bond": "C11-C15", "length_angstrom": 1.529}
{"bond": "C15-C3", "length_angstrom": 1.525}

{"angle": "C1-N2-C3", "value_degrees": 113.1}
{"angle": "N2-C3-C4", "value_degrees": 108.5}
{"angle": "N2-C3-C15", "value_degrees": 107.4}
{"angle": "C4-C3-C15", "value_degrees": 114.4}
{"angle": "C3-C4-C5", "value_degrees": 118.6}
{"angle": "C4-C5-O6", "value_degrees": 112.2}
{"angle": "C4-C5-C7", "value_degrees": 117.8}
{"angle": "O6-C5-C7", "value_degrees": 107.0}
{"angle": "C5-C7-C8", "value_degrees": 118.1}
{"angle": "C7-C8-F9", "value_degrees": 104.8}
{"angle": "C7-C8-C10", "value_degrees": 118.8}
{"angle": "F9-C8-C10", "value_degrees": 107.8}
{"angle": "C8-C10-C11", "value_degrees": 115.8}
{"angle": "C10-C11-C12", "value_degrees": 113.6}

**CN[C@H]1C[C@H](O)C[C@H]([Si](C)(C)C)C1**

{"bond": "C1-N2", "length_angstrom": 1.454}
{"bond": "N2-C3", "length_angstrom": 1.461}
{"bond": "C3-C4", "length_angstrom": 1.524}
{"bond": "C4-C5", "length_angstrom": 1.516}
{"bond": "C5-O6", "length_angstrom": 1.426}
{"bond": "C5-C7", "length_angstrom": 1.521}
{"bond": "C7-C8", "length_angstrom": 1.534}
{"bond": "C8-Si9", "length_angstrom": 1.880}
{"bond": "Si9-C10", "length_angstrom": 1.871}
{"bond": "Si9-C11", "length_angstrom": 1.871}
{"bond": "Si9-C12", "length_angstrom": 1.871}
{"bond": "C8-C13", "length_angstrom": 1.532}
{"bond": "C13-C3", "length_angstrom": 1.530}

{"angle": "C1-N2-C3", "value_degrees": 113.6}
{"angle": "N2-C3-C4", "value_degrees": 109.3}
{"angle": "N2-C3-C13", "value_degrees": 110.7}
{"angle": "C4-C3-C13", "value_degrees": 109.9}
{"angle": "C3-C4-C5", "value_degrees": 112.2}
{"angle": "C4-C5-O6", "value_degrees": 106.3}
{"angle": "C4-C5-C7", "value_degrees": 110.8}
{"angle": "O6-C5-C7", "value_degrees": 111.8}
{"angle": "C5-C7-C8", "value_degrees": 111.4}
{"angle": "C7-C8-Si9", "value_degrees": 112.7}
{"angle": "C7-C8-C13", "value_degrees": 109.4}
{"angle": "Si9-C8-C13", "value_degrees": 112.4}
{"angle": "C8-Si9-C10", "value_degrees": 110.3}
{"angle": "C8-Si9-C11", "value_degrees": 109.3}

**CN[C@H]1C[C@H](O)C[C@@H]([Si](C)(C)C)C1**

{"bond": "C1-N2", "length_angstrom": 1.456}
{"bond": "N2-C3", "length_angstrom": 1.461}
{"bond": "C3-C4", "length_angstrom": 1.524}
{"bond": "C4-C5", "length_angstrom": 1.518}
{"bond": "C5-O6", "length_angstrom": 1.428}
{"bond": "C5-C7", "length_angstrom": 1.525}
{"bond": "C7-C8", "length_angstrom": 1.532}
{"bond": "C8-Si9", "length_angstrom": 1.882}
{"bond": "Si9-C10", "length_angstrom": 1.870}
{"bond": "Si9-C11", "length_angstrom": 1.871}
{"bond": "Si9-C12", "length_angstrom": 1.871}
{"bond": "C8-C13", "length_angstrom": 1.533}
{"bond": "C13-C3", "length_angstrom": 1.523}

{"angle": "C1-N2-C3", "value_degrees": 113.6}
{"angle": "N2-C3-C4", "value_degrees": 110.1}
{"angle": "N2-C3-C13", "value_degrees": 109.1}
{"angle": "C4-C3-C13", "value_degrees": 110.1}
{"angle": "C3-C4-C5", "value_degrees": 112.3}
{"angle": "C4-C5-O6", "value_degrees": 106.8}
{"angle": "C4-C5-C7", "value_degrees": 111.4}
{"angle": "O6-C5-C7", "value_degrees": 111.3}
{"angle": "C5-C7-C8", "value_degrees": 112.3}
{"angle": "C7-C8-Si9", "value_degrees": 112.5}
{"angle": "C7-C8-C13", "value_degrees": 109.5}
{"angle": "Si9-C8-C13", "value_degrees": 112.6}
{"angle": "C8-Si9-C10", "value_degrees": 109.4}
{"angle": "C8-Si9-C11", "value_degrees": 110.1}